**Vibrations (calculated, isolated molecules, harmonic)**

CC(C)(NC(=O)[C@H]1CCSCS1)c1cnc(Cl)nn1, C11H15ClN4OS2:

Harmonic vibrations (cm^-1): 17, 26, 34, 49, 66, 102, 132, 152, 170, 196, 203, 231, 266, 269, 288, 300, 308, 317, 336, 359, 373, 392, 428, 432, 461, 482, 494, 515, 580, 624, 651, 668, 694, 705, 737, 769, 786, 810, 811, 826, 886, 928, 946, 958, 970, 973, 1024, 1036, 1046, 1063, 1072, 1076, 1148, 1152, 1180, 1203, 1218, 1221, 1228, 1245, 1276, 1297, 1298, 1310, 1336, 1347, 1386, 1397, 1406, 1421, 1435, 1468, 1472, 1491, 1500, 1506, 1528, 1543, 1548, 1593, 1732, 3031, 3040, 3042, 3047, 3050, 3067, 3093, 3111, 3123, 3128, 3130, 3135, 3148, 3207, 3586
Zero-point energy: 7.120 eV
Entropy at 298.15 K (vibrations below 60 cm^-1 counted as 60): 588.6 J/(mol K)
Rotational constants (GHz): 0.471, 0.160, 0.133

N#CC(=O)CCC(=O)C(N)=O, C6H6N2O3:

Harmonic vibrations (cm^-1): 26, 43, 58, 104, 142, 193, 236, 255, 314, 325, 362, 396, 495, 526, 550, 586, 618, 633, 697, 758, 785, 954, 978, 1037, 1084, 1103, 1120, 1199, 1253, 1367, 1400, 1431, 1441, 1450, 1606, 1764, 1773, 1785, 2269, 3052, 3072, 3096, 3117, 3601, 3744
Zero-point energy: 3.273 eV
Entropy at 298.15 K (vibrations below 60 cm^-1 counted as 60): 443.1 J/(mol K)
Rotational constants (GHz): 2.992, 0.530, 0.504

C#C[C@H]1C[C@H]1/C=C/[S@@](C)=O, C8H10OS:

Harmonic vibrations (cm^-1): 28, 65, 112, 132, 179, 184, 229, 236, 290, 351, 392, 460, 490, 529, 610, 622, 659, 690, 774, 776, 789, 812, 880, 932, 952, 977, 986, 1036, 1072, 1087, 1119, 1127, 1147, 1221, 1235, 1325, 1330, 1382, 1422, 1452, 1469, 1497, 1679, 2175, 3042, 3148, 3152, 3155, 3160, 3178, 3182, 3186, 3246, 3464
Zero-point energy: 4.266 eV
Entropy at 298.15 K (vibrations below 60 cm^-1 counted as 60): 434.7 J/(mol K)
Rotational constants (GHz): 1.981, 0.713, 0.583

C#C[C@H]1C[C@H]1/C=C\[S@](C)=O, C8H10OS:

Harmonic vibrations (cm^-1): 25, 40, 96, 128, 172, 201, 225, 275, 310, 318, 355, 468, 506, 555, 606, 624, 666, 694, 745, 766, 774, 844, 888, 950, 954, 976, 986, 995, 1072, 1100, 1120, 1129, 1148, 1215, 1259, 1328, 1337, 1386, 1418, 1453, 1471, 1492, 1674, 2177, 3041, 3149, 3149, 3152, 3155, 3169, 3181, 3197, 3250, 3463
Zero-point energy: 4.267 eV
Entropy at 298.15 K (vibrations below 60 cm^-1 counted as 60): 436.7 J/(mol K)
Rotational constants (GHz): 2.525, 0.533, 0.488

C#C[C@H]1C[C@@H]1/C=C/[S@](C)=O, C8H10OS:

Harmonic vibrations (cm^-1): 44, 61, 92, 126, 165, 197, 229, 268, 295, 349, 380, 424, 475, 507, 551, 618, 665, 693, 744, 777, 820, 884, 887, 948, 953, 976, 993, 1040, 1077, 1105, 1115, 1138, 1163, 1216, 1236, 1310, 1329, 1338, 1424, 1454, 1471, 1493, 1682, 2177, 3042, 3137, 3150, 3152, 3159, 3175, 3177, 3182, 3251, 3465
Zero-point energy: 4.264 eV
Entropy at 298.15 K (vibrations below 60 cm^-1 counted as 60): 438.8 J/(mol K)
Rotational constants (GHz): 3.429, 0.413, 0.412

O=N[C@H](CCl)c1ccco1, C6H6ClNO2:

Harmonic vibrations (cm^-1): 43, 63, 78, 110, 169, 241, 312, 350, 429, 538, 608, 678, 736, 756, 795, 824, 832, 887, 900, 947, 993, 1032, 1077, 1105, 1181, 1204, 1239, 1269, 1289, 1298, 1357, 1423, 1480, 1541, 1598, 1638, 3090, 3106, 3172, 3261, 3272, 3295
Zero-point energy: 3.113 eV
Entropy at 298.15 K (vibrations below 60 cm^-1 counted as 60): 412.2 J/(mol K)
Rotational constants (GHz): 2.304, 0.666, 0.570